# Vibrations, computed (isolated molecules, harmonic)

## OC/C=C\C=C\[C@@H]1CO1, C7H10O2

Vibrational wavenumbers, cm⁻¹: 38, 56, 106, 123, 174, 236, 280, 321, 388, 428, 445, 546, 628, 771, 829, 864, 873, 942, 960, 974, 1017, 1023, 1063, 1096, 1131, 1160, 1167, 1192, 1220, 1256, 1275, 1285, 1327, 1362, 1402, 1420, 1464, 1519, 1528, 1664, 1710, 3050, 3099, 3109, 3140, 3149, 3156, 3168, 3175, 3205, 3836
Zero-point energy: 414.8 kJ/mol
Entropy at 298.15 K (vibrations below 60 cm^-1 counted as 60): 410.4 J/(mol K)
Rotational constants (GHz): 5.580, 0.507, 0.489

## C1CNCC[C@@H]2OCCC[C@@H]2C1, C10H19NO

Vibrational wavenumbers, cm⁻¹: 29, 93, 164, 196, 215, 276, 301, 316, 337, 369, 402, 439, 449, 472, 527, 599, 680, 730, 753, 814, 830, 864, 883, 890, 916, 922, 958, 999, 1013, 1022, 1050, 1063, 1080, 1118, 1132, 1137, 1146, 1164, 1188, 1205, 1228, 1235, 1264, 1274, 1303, 1312, 1315, 1343, 1360, 1369, 1372, 1384, 1390, 1393, 1401, 1403, 1417, 1425, 1435, 1470, 1482, 1485, 1490, 1496, 1500, 1509, 1510, 1515, 2934, 2939, 2973, 3006, 3017, 3021, 3030, 3031, 3038, 3041, 3066, 3070, 3073, 3075, 3077, 3089, 3090, 3102, 3561
Zero-point energy: 754.0 kJ/mol
Entropy at 298.15 K (vibrations below 60 cm^-1 counted as 60): 422.6 J/(mol K)
Rotational constants (GHz): 1.583, 0.724, 0.581